Computed proton affinities of Nc1csc(CO)n1 (gas phase, 298.15 K, ±0.02 eV)

ion formed: atom; proton affinity (eV)
- Nc1csc(CO)[nH+]1: N; 9.662
- [NH3+]c1csc(CO)n1: N; 9.070